# Enthalpies of isomers (computed, gas phase, 298.15 K)

## C3H7NO2Si (±0.007 eV)

isomer	relative enthalpy (eV)
O=CC/C([SiH3])=N\O	0.055
O=CC/C([SiH3])=N/O	0.000

## C6H12BrN (±0.008 eV)

isomer	relative enthalpy (eV)
C/N=C(/Br)CC(C)C	0.260
C/N=C(\Br)CC(C)C	0.000

## C8H9NO3S (±0.02 eV)

isomer	relative enthalpy (eV)
CS(=O)(=O)c1cccc2c1OCN2	1.668
CC(=O)Nc1ccc(CC(=O)O)s1	0.000
O=C(O)[C@H](N[C@H]1CO1)c1cccs1	1.865
CC(=O)c1cncc(S(C)(=O)=O)c1	1.343
NC(=O)CC(=S)OCc1ccco1	1.356
C[S@](=O)[C@@H]1NC(=O)[C@H]1c1ccco1	2.516
CC(=O)c1cccc(S(C)(=O)=O)n1	1.215
CS(=O)(=O)c1cccc(/C=N/O)c1	2.624
C=C/C=C(/C(=O)CC#N)S(C)(=O)=O	2.663
O=[N+]([O-])CSCOc1ccccc1	4.039
CNS(=O)(=O)c1cccc(C=O)c1	1.369
CC(=O)Nc1ccc(OC(C)=O)s1	0.575